## Computed reaction energies (isolated molecules, 298.15 K, ±0.03 eV)

| reaction | type | heat of reaction (eV) | Gibbs energy of reaction (eV) | log10 K |
| --- | --- | --- | --- | --- |
| O=Cc1cc(O)nc([N+](=O)[O-])c1 + 3 hydrogen, [H][H] -> Nc1cc(C=O)cc(O)n1 + 2 water, O | reduction of the nitro group with hydrogen | -5.191 | -5.045 | 85.3 |
| O=Cc1cc(O)nc([N+](=O)[O-])c1 + hydrogen, [H][H] -> O=[N+]([O-])c1cc(CO)cc(O)n1 | hydrogenation of the C=O bond | -0.755 | -0.391 | 6.6 |
| O=[N+]([O-])c1cc(C2CC2)nc(C(F)(F)F)c1 + chlorine, ClCl -> O=[N+]([O-])c1cc(C2CC2)nc(C(F)(F)F)c1Cl + hydrogen chloride, Cl | chlorination of the aromatic ring | -0.781 | -0.759 | 12.8 |
| O=[N+]([O-])c1cc(C2CC2)nc(C(F)(F)F)c1 + 3 hydrogen, [H][H] -> Nc1cc(C2CC2)nc(C(F)(F)F)c1 + 2 water, O | reduction of the nitro group with hydrogen | -5.035 | -4.895 | 82.7 |